## Isomers (calculated, gas phase, 298.15 K)

### C6H13NO (±0.4 kcal/mol)

isomer,enthalpy above the lowest of these (kcal/mol)
CC(C)CCC(N)=O,0.0
CCC[C@@H](N)CC=O,23.8
CC(C)CNCC=O,30.2
NC[C@@H](O)CC1CC1,39.5
OCCNCC1CC1,48.4

### C7H10O2S (±0.2 kcal/mol)

isomer,enthalpy above the lowest of these (kcal/mol)
C=CCC(=O)/C=C(\O)SC,0.0
C=CCC(=O)/C=C(/O)SC,13.5

### C5H8N2O3S (±0.5 kcal/mol)

isomer,enthalpy above the lowest of these (kcal/mol)
O=C(O)[C@@H]1O[C@H]2NCN[C@H]2S1,0.0
CCc1ncc(S(N)(=O)=O)o1,8.7
CS(=O)(=O)c1ncc(CO)[nH]1,9.8
COc1nc(S(C)(=O)=O)c[nH]1,11.0
N#C[C@@H]1CC[C@]1(O)S(N)(=O)=O,16.2
CS(=O)(=O)c1coc(CN)n1,16.7
CS(=O)(=O)c1nc(CN)co1,23.8
CS(=O)(=O)c1cc(CN)on1,43.2